**Electron affinities of radicals, computed (isolated molecules, 298.15 K, from a machine-learned potential, ±1.8 kJ/mol)**

radical,anion,electron affinity (kJ/mol)
O=C[CH]C=CC=O,O=CC=C[CH-]C=O,268